# Bond dissociation enthalpy by substituent, computed (isolated molecules, 298.15 K, machine-learned potential, ±0.6 kcal/mol)

| substituent | molecule | product | bond dissociation enthalpy (kcal/mol) |
| --- | --- | --- | --- |
| tert-butyl | CC(=O)CNc1cccc(C(C)(C)C)c1 | [CH2]C(C)=O + CC(C)(C)c1cccc([NH])c1 | 68.1 |
| aminomethyl | CC(=O)CNc1cccc(CN)c1 | [CH2]C(C)=O + [NH]c1cccc(CN)c1 | 68.2 |
| methoxy | COc1cccc(NCC(C)=O)c1 | COc1cccc([NH])c1 + [CH2]C(C)=O | 68.3 |
| isopropyl | CC(=O)CNc1cccc(C(C)C)c1 | [CH2]C(C)=O + CC(C)c1cccc([NH])c1 | 68.3 |
| hydroxy | CC(=O)CNc1cccc(O)c1 | [CH2]C(C)=O + [NH]c1cccc(O)c1 | 68.8 |
| acetoxy | CC(=O)CNc1cccc(OC(C)=O)c1 | [CH2]C(C)=O + CC(=O)Oc1cccc([NH])c1 | 69.4 |
| fluoro | CC(=O)CNc1cccc(F)c1 | [CH2]C(C)=O + [NH]c1cccc(F)c1 | 69.7 |
| chloro | CC(=O)CNc1cccc(Cl)c1 | [CH2]C(C)=O + [NH]c1cccc(Cl)c1 | 69.8 |

| substituent | molecule | product | bond dissociation enthalpy (kcal/mol) |
| --- | --- | --- | --- |
| amino | NC(=O)COc1cccc(N)c1 | [CH2]C(N)=O + Nc1cccc([O])c1 | 63.2 |
| methylthio | CSc1cccc(OCC(N)=O)c1 | CSc1cccc([O])c1 + [CH2]C(N)=O | 63.3 |
| aminomethyl | NCc1cccc(OCC(N)=O)c1 | NCc1cccc([O])c1 + [CH2]C(N)=O | 63.4 |
| cyclopropyl | NC(=O)COc1cccc(C2CC2)c1 | [CH2]C(N)=O + [O]c1cccc(C2CC2)c1 | 63.5 |
| acetamido | CC(=O)Nc1cccc(OCC(N)=O)c1 | CC(=O)Nc1cccc([O])c1 + [CH2]C(N)=O | 64.2 |
| bromo | NC(=O)COc1cccc(Br)c1 | [CH2]C(N)=O + [O]c1cccc(Br)c1 | 64.3 |
| carboxy | NC(=O)COc1cccc(C(=O)O)c1 | [CH2]C(N)=O + [O]c1cccc(C(=O)O)c1 | 65.0 |
| nitro | NC(=O)COc1cccc([N+](=O)[O-])c1 | [CH2]C(N)=O + [O]c1cccc([N+](=O)[O-])c1 | 65.9 |